## Calculated geometry (isolated molecules, Å, at the energy minimum)

### CC(=O)Oc1ccnc(CF)n1, C7H7FN2O2

Rotational constants (GHz): 1.834, 0.549, 0.440

19
CC(=O)Oc1ccnc(CF)n1 C7H7FN2O2
H -0.056 -2.597 -3.732
H 1.143 -2.852 -2.435
N -0.554 1.971 1.671
F 2.547 0.584 2.772
H -0.522 -3.349 -2.183
C -0.207 -1.251 -2.104
N 0.703 0.097 0.914
H 1.855 2.466 2.650
C 0.109 -2.602 -2.661
C -0.214 -0.123 -0.009
O 0.026 -1.252 -0.752
H 0.995 1.387 3.761
H -2.084 0.471 -0.924
C -1.349 0.660 -0.162
O -0.588 -0.296 -2.716
H -2.313 2.382 0.683
C 1.486 1.450 2.790
C -1.462 1.716 0.728
C 0.484 1.139 1.711

### C=C[C@@H](N/C=C\[N+](=O)[O-])c1cccs1, C9H10N2O2S

Rotational constants (GHz): 0.987, 0.346, 0.286

24
C=C[C@@H](N/C=C\[N+](=O)[O-])c1cccs1 C9H10N2O2S
C 1.185 -0.358 1.332
S -1.375 1.820 0.410
C -2.993 1.600 0.926
C 0.198 0.298 -2.148
C -1.268 0.192 -0.140
H 2.057 -0.047 -0.441
H -3.526 2.415 1.385
C -0.033 -0.340 -0.807
O 4.495 -0.270 2.516
H -4.424 -0.014 0.947
C -2.438 -0.479 0.079
H 0.220 -0.517 1.797
N 1.156 -0.119 0.012
C -3.435 0.331 0.690
H -0.193 -1.412 -0.962
N 3.589 -0.213 1.692
C 0.256 -0.398 -3.280
H 2.188 -0.564 3.211
H -2.578 -1.515 -0.194
O 3.778 -0.006 0.482
H 0.418 0.089 -4.230
H 0.139 -1.473 -3.283
H 0.318 1.376 -2.149
C 2.265 -0.396 2.154

### CC(C)(C)CO[C@@H]1Cc2nsnc2O1, C9H14N2O2S

Rotational constants (GHz): 1.476, 0.294, 0.283

28
CC(C)(C)CO[C@@H]1Cc2nsnc2O1 C9H14N2O2S
H 2.426 2.965 -0.441
H 0.282 -1.681 1.251
C -0.650 -2.038 0.818
C 0.278 2.725 1.656
C -0.764 -1.627 -0.648
H -2.201 -1.832 -2.267
N -0.180 3.135 2.802
H -1.477 -1.628 1.401
H 0.319 -1.937 -2.502
C 1.683 2.611 1.540
C 0.387 -2.225 -1.452
H -0.678 -3.124 0.907
H -0.852 0.192 -1.810
H 1.348 -1.889 -1.066
C -0.749 -0.111 -0.761
N 2.335 2.943 2.622
C 2.006 2.157 0.157
S 1.176 3.375 3.720
C -2.097 -2.109 -1.217
O -0.383 2.403 0.529
H -2.936 -1.683 -0.666
H 0.358 -3.314 -1.398
H 2.665 1.295 0.111
H -2.164 -3.195 -1.148
C 0.600 1.761 -0.345
O 0.489 0.392 -0.256
H -1.574 0.319 -0.190
H 0.353 2.118 -1.346

### C=C(/C=C\CC)OC, C7H12O

Rotational constants (GHz): 3.176, 1.373, 1.031

20
C=C(/C=C\CC)OC C7H12O
H -2.395 2.016 0.194
C -1.417 1.982 0.675
H 2.483 -1.844 1.359
C 0.315 -0.486 -1.416
C 0.385 -1.801 0.792
H 1.377 -1.615 2.715
C 0.661 -1.538 -0.659
O -0.697 0.832 0.277
C 1.556 -1.361 1.670
H 1.250 -2.299 -1.160
C -0.437 0.715 -1.051
H -0.544 1.422 -3.011
H -1.353 2.511 -1.758
H 0.226 -2.873 0.919
C -0.805 1.612 -1.983
H 0.623 -0.494 -2.453
H 1.696 -0.284 1.596
H -0.864 2.891 0.433
H -0.519 -1.292 1.110
H -1.540 1.903 1.750